**Bonds broken and formed (calculated, gas phase, 298.15 K, bond dissociation enthalpies in kJ/mol, from a machine-learned potential, ±1.9 kJ/mol)**

C1=C(C2CCC2)C1 + N -> NC1=CC1 + C1CCC1: ΔH 31.1 kJ/mol
  broken: C-C in C1=C(C2CCC2)C1 428.7, N-H in N 448.6
  formed: C-N in NC1=CC1 428.6, C-H in C1CCC1 417.6

C=C(C)C1=CC1 + F -> FC1=CC1 + C=CC: ΔH 108.4 kJ/mol
  broken: C-C in C=C(C)C1=CC1 477.3, F-H in F 570.3
  formed: C-F in FC1=CC1 488.8, C-H in C=CC 450.4